Geometry and vibrations (computed, gas phase, Å, at the energy minimum):

CP(C)NCn1nccc1C[C@@H]1CCCCC[C@@]2(C)CCCN[C@@H]12, C19H35N4P:

Vibrational wavenumbers, cm⁻¹: 10, 18, 37, 51, 67, 70, 77, 105, 134, 153, 160, 172, 196, 197, 204, 219, 229, 246, 255, 267, 269, 290, 305, 312, 318, 336, 342, 376, 390, 414, 428, 466, 480, 500, 512, 515, 544, 561, 596, 606, 663, 681, 689, 718, 724, 739, 751, 773, 779, 788, 798, 819, 833, 841, 868, 879, 881, 890, 893, 893, 907, 911, 925, 942, 960, 967, 969, 978, 1000, 1016, 1023, 1045, 1060, 1063, 1071, 1078, 1087, 1113, 1126, 1137, 1149, 1160, 1168, 1174, 1180, 1196, 1205, 1224, 1232, 1247, 1254, 1267, 1281, 1288, 1297, 1303, 1316, 1319, 1324, 1330, 1336, 1353, 1355, 1367, 1375, 1376, 1377, 1382, 1388, 1395, 1396, 1401, 1403, 1407, 1412, 1438, 1454, 1461, 1464, 1472, 1476, 1481, 1481, 1485, 1491, 1493, 1493, 1497, 1498, 1503, 1505, 1513, 1515, 1528, 1539, 1581, 2946, 3008, 3012, 3012, 3016, 3021, 3026, 3026, 3029, 3036, 3037, 3043, 3048, 3052, 3056, 3061, 3067, 3073, 3079, 3083, 3091, 3093, 3095, 3097, 3104, 3112, 3118, 3120, 3139, 3155, 3159, 3245, 3262, 3510, 3569
Zero-point energy: 1396 kJ/mol
Entropy at 298.15 K (vibrations below 60 cm^-1 counted as 60): 687.5 J/(mol K)
Rotational constants (GHz): 0.341, 0.148, 0.117

59
C19H35N4P
H 1.250 -0.856 -2.503
H -3.999 3.525 2.874
C -4.410 2.519 2.926
H 4.590 -0.197 -1.475
C -4.326 -0.165 2.217
C -0.775 -0.798 0.281
H -4.601 -2.359 -1.999
H -0.523 -1.743 0.767
N -2.841 0.002 -0.905
P -3.317 1.360 2.034
H 1.049 -2.888 -0.306
H -5.417 2.521 2.504
C -2.044 -1.011 -0.473
H 2.112 3.708 -0.202
H 3.781 2.084 -1.189
H 4.276 -0.666 1.236
C 1.073 2.220 0.954
H 0.815 2.845 1.808
C 2.825 1.750 -0.777
H 0.554 0.561 2.024
N -3.645 1.869 0.434
H 4.632 -2.441 -1.273
H 0.229 2.282 0.251
H 3.098 2.914 1.016
C 3.637 -2.074 -1.018
C 4.040 0.350 0.917
C 0.623 -1.307 -1.738
H -0.357 -1.420 -2.203
C 2.619 -2.928 -1.768
H 0.170 0.630 -1.012
H -2.305 -3.180 -0.721
H -4.286 -0.505 3.253
C -3.838 -1.761 -1.532
C 0.432 -0.334 -0.567
H 4.962 0.805 0.550
H 2.864 -3.980 -1.602
H -4.471 2.219 3.972
H 3.695 0.896 1.788
H 3.060 -0.393 -2.260
H -2.992 1.951 -1.530
H -1.732 1.641 -0.318
C 1.633 -0.114 0.397
N -3.947 -0.437 -1.542
C 1.164 -2.699 -1.377
C 2.324 2.745 0.266
C 2.993 0.334 -0.208
H -3.921 -0.952 1.581
H 2.728 -2.752 -2.842
H -5.368 0.009 1.942
H 2.121 1.714 -1.615
H -0.972 -0.082 1.078
C -2.666 -2.178 -0.876
N 1.319 0.871 1.446
H -4.613 1.800 0.142
H 0.555 -3.455 -1.877
C -2.757 1.426 -0.607
H 3.524 -2.252 0.054
C 3.573 -0.565 -1.315
H 1.804 -1.061 0.919

CP(C)NCn1nccc1C[C@@H]1CCCCC[C@@]2(C)CCCN[C@H]12, C19H35N4P:

Vibrational wavenumbers, cm⁻¹: 22, 38, 51, 54, 62, 72, 75, 106, 140, 142, 174, 185, 199, 202, 213, 229, 233, 237, 249, 257, 272, 288, 297, 313, 321, 336, 364, 375, 390, 414, 422, 444, 457, 493, 501, 508, 542, 597, 605, 654, 668, 672, 708, 716, 728, 752, 762, 785, 790, 797, 801, 814, 828, 842, 864, 872, 873, 883, 886, 895, 909, 916, 929, 942, 957, 962, 980, 995, 1014, 1017, 1032, 1045, 1056, 1061, 1082, 1091, 1095, 1123, 1130, 1138, 1147, 1159, 1176, 1180, 1193, 1210, 1229, 1231, 1236, 1242, 1259, 1271, 1287, 1298, 1305, 1308, 1309, 1322, 1323, 1333, 1352, 1356, 1366, 1372, 1374, 1378, 1379, 1387, 1390, 1394, 1399, 1404, 1406, 1414, 1421, 1443, 1461, 1464, 1470, 1471, 1479, 1480, 1484, 1487, 1490, 1495, 1498, 1502, 1502, 1507, 1509, 1513, 1516, 1518, 1524, 1578, 3010, 3010, 3012, 3015, 3018, 3022, 3026, 3029, 3030, 3036, 3041, 3050, 3053, 3056, 3059, 3064, 3066, 3070, 3075, 3076, 3080, 3085, 3088, 3098, 3101, 3101, 3106, 3116, 3122, 3133, 3136, 3244, 3261, 3384, 3501
Zero-point energy: 1397 kJ/mol
Entropy at 298.15 K (vibrations below 60 cm^-1 counted as 60): 685.4 J/(mol K)
Rotational constants (GHz): 0.312, 0.167, 0.142

59
C19H35N4P
H -0.826 2.241 1.544
H 3.612 -1.012 2.051
H -2.694 0.522 -1.402
H 1.823 1.105 -0.807
H -0.105 -3.543 0.878
C 0.487 -0.802 0.498
H 0.071 4.348 0.638
H 1.246 -0.274 3.370
H 3.256 -0.444 0.427
H 2.163 -3.349 1.969
H -0.074 -0.039 -2.374
H 0.539 2.243 -4.126
H 1.103 -4.497 0.055
H 1.190 -3.066 -1.812
H 2.734 0.497 1.830
H -0.779 -2.332 2.510
H 1.757 -1.923 3.524
H 2.802 -2.752 0.458
N 0.306 2.783 -2.185
H -2.413 1.113 2.685
N -0.258 0.600 -3.147
C -1.647 0.417 2.339
H -0.442 -1.317 0.753
N -0.324 3.899 -2.606
C 1.554 -1.311 1.499
H -0.372 -2.270 4.197
C 0.042 3.990 -0.376
H -0.486 -2.845 -1.341
C 1.161 1.638 -0.124
C -0.483 4.633 -1.510
H 1.772 -1.081 -1.058
C -2.291 -1.006 -3.755
H -0.898 0.117 4.321
C -2.827 1.237 -2.217
H -1.753 -1.496 -4.564
C 0.542 2.790 -0.846
H -3.886 1.281 -2.477
H 1.635 1.415 -3.001
C 0.546 -2.698 -1.013
C 1.077 -1.274 2.967
H 0.315 1.340 2.505
H -2.262 -0.893 3.906
H -0.961 5.595 -1.581
P -1.857 0.772 -3.713
H -3.361 -1.111 -3.934
C 1.902 -2.773 1.080
C 0.607 1.738 -3.166
C 0.807 -3.473 0.286
H -2.517 2.229 -1.886
C 0.095 0.681 0.453
H -2.120 -0.163 1.540
H -0.731 0.694 -0.264
C -1.320 -0.498 3.520
C -0.373 -1.675 3.282
C -0.477 1.230 1.760
C 2.857 -0.512 1.441
H 1.788 2.031 0.677
N 0.792 -1.255 -0.869
H -2.044 -1.498 -2.811

CP(C)NCn1nccc1C[C@@H]1CCCCC[C@]2(C)CCCN[C@@H]12, C19H35N4P:

Vibrational wavenumbers, cm⁻¹: 18, 32, 35, 52, 57, 76, 87, 107, 133, 153, 174, 180, 197, 202, 210, 219, 226, 235, 238, 267, 274, 282, 300, 302, 330, 349, 356, 368, 386, 394, 430, 448, 458, 484, 503, 518, 536, 564, 587, 602, 662, 674, 684, 709, 720, 733, 748, 760, 774, 789, 808, 818, 829, 858, 871, 877, 883, 887, 899, 906, 915, 919, 944, 948, 962, 965, 965, 987, 1008, 1018, 1029, 1045, 1059, 1065, 1081, 1083, 1097, 1116, 1130, 1139, 1145, 1157, 1162, 1177, 1195, 1206, 1216, 1222, 1233, 1240, 1260, 1274, 1280, 1296, 1302, 1311, 1316, 1324, 1327, 1331, 1343, 1355, 1360, 1369, 1370, 1374, 1382, 1384, 1390, 1393, 1395, 1404, 1407, 1410, 1418, 1429, 1445, 1459, 1465, 1468, 1472, 1480, 1482, 1483, 1488, 1492, 1494, 1497, 1499, 1502, 1505, 1511, 1516, 1521, 1522, 1574, 3010, 3011, 3014, 3016, 3019, 3019, 3020, 3026, 3028, 3030, 3030, 3033, 3036, 3050, 3055, 3056, 3062, 3067, 3072, 3076, 3082, 3083, 3089, 3098, 3099, 3101, 3106, 3118, 3123, 3136, 3148, 3245, 3261, 3495, 3509
Zero-point energy: 1395 kJ/mol
Entropy at 298.15 K (vibrations below 60 cm^-1 counted as 60): 687.3 J/(mol K)
Rotational constants (GHz): 0.397, 0.124, 0.113

59
C19H35N4P
H 1.480 5.070 -1.408
C -0.617 -1.142 -2.809
H -1.398 -1.321 4.679
H 0.338 -1.390 -1.038
C 0.907 3.318 -2.520
C 0.215 1.176 0.095
C 2.618 -0.047 -1.594
C -0.405 2.589 0.213
C -1.166 -2.383 4.571
C 1.970 2.264 -2.175
H -1.267 2.669 -0.457
C 0.595 -1.019 -3.723
H -3.914 -3.036 5.498
H -0.808 2.679 1.224
N 0.521 -3.255 1.594
C -0.487 0.250 1.105
H -1.100 -2.831 5.563
C 1.484 0.805 -2.164
H 2.798 2.318 -2.886
N -0.337 -2.254 1.308
H 1.336 -1.772 -3.441
C -1.744 -2.565 1.071
C 0.168 0.625 -1.359
H -2.731 -1.302 2.349
P -2.449 -3.263 3.590
C -3.925 -2.648 4.479
H -1.766 -3.629 0.847
C 0.666 4.341 -1.410
H -3.945 -1.557 4.525
H -0.569 0.793 2.050
N -2.614 -2.295 2.184
H -0.038 2.831 -2.761
N -0.343 -0.749 -1.430
H -2.059 -1.997 0.198
H 2.545 -3.233 2.087
H 2.330 -0.508 1.852
H 2.889 0.273 -0.588
C 1.678 -2.645 1.838
C 1.195 0.378 -3.615
H 2.408 2.492 -1.202
H -1.499 0.044 0.759
H -0.600 1.204 -1.880
H 1.258 1.251 0.415
H 2.121 0.443 -4.192
H 0.497 1.095 -4.059
C 0.541 3.781 0.008
H -1.000 -2.164 -2.805
C 1.563 -1.250 1.717
H 0.200 4.602 0.643
C 0.241 -1.029 1.372
H -0.242 4.900 -1.649
H 1.190 3.856 -3.426
H 0.311 -1.228 -4.757
H 2.374 -1.108 -1.544
H 1.526 3.509 0.394
H 3.503 0.057 -2.224
H -0.198 -2.493 4.082
H -4.826 -3.002 3.983
H -1.420 -0.497 -3.178